Relaxed molecules: computed positions (Å); atoms in no particular order

15
C5H5F3O2
H 2.159 -0.948 -1.111
F -1.575 3.192 -0.774
C -1.048 -0.203 -1.223
H -0.158 -2.064 1.439
H 1.083 -1.759 2.684
C 0.643 -1.398 1.762
O -1.587 1.085 -1.208
F 0.293 2.282 -1.324
C -0.854 2.089 -0.680
C 1.325 -0.952 -0.422
H 0.242 -0.394 1.899
O 1.692 -1.385 0.801
H -1.775 -0.868 -1.660
C 0.124 -0.565 -0.786
F -0.565 1.890 0.606

SMILES: COC=C=COC(F)(F)F

14
C4H6ClNO2
Cl 1.272 -0.318 2.167
C -0.579 -0.301 -1.063
N -0.309 1.654 0.517
C -0.364 -1.330 0.073
H 1.115 1.235 -0.922
H 1.790 -0.938 -0.018
O 0.310 2.670 0.783
C 0.897 -0.545 0.459
H -0.160 -0.623 -2.013
O -1.421 1.371 0.938
C 0.386 0.666 -0.358
H -1.129 -1.236 0.837
H -0.219 -2.372 -0.196
H -1.589 0.068 -1.203

SMILES: O=[N+]([O-])[C@@H]1CC[C@@H]1Cl

21
C8H10O3
O -1.782 -0.563 1.344
H -1.394 -2.669 0.169
H 3.768 1.868 0.024
H -0.768 -2.228 -2.811
O -0.406 -1.375 -2.523
H 0.118 0.652 -1.072
C -0.542 -0.065 -0.605
O -1.875 -3.298 -1.770
C -1.777 -2.281 -0.770
H 3.950 1.979 1.774
H -1.514 -4.111 -1.419
C 3.383 2.348 0.922
H -1.238 2.302 0.912
H 3.558 3.419 0.836
C -0.632 1.518 1.376
C 1.960 2.067 1.085
H -2.768 -1.880 -0.570
C 0.784 1.836 1.221
H -0.911 1.467 2.427
C -1.040 0.194 0.734
C -0.875 -1.180 -1.286

SMILES: CC#CCC(=O)/C=C(/O)CO

19
C7H7O4P
O -1.592 2.577 1.079
H 0.425 0.799 1.943
C -0.064 -1.486 -1.149
O -1.331 2.754 -1.508
H -1.974 3.456 1.153
O 0.571 3.242 0.122
C -0.439 -0.153 -1.207
O 0.777 -4.209 -0.804
H 0.963 3.604 -0.678
C 0.659 -1.178 1.139
C 0.289 0.158 1.084
C 0.887 -3.421 0.105
C 0.485 -1.998 0.026
C -0.261 0.671 -0.092
H -0.190 -2.144 -1.997
P -0.728 2.387 -0.232
H 1.086 -1.589 2.046
H 1.312 -3.733 1.076
H -0.873 0.266 -2.105

SMILES: O=Cc1ccc(P(=O)(O)O)cc1

20
C7H10O2S
C 0.391 -1.363 0.074
O -0.950 0.498 -2.072
H -1.016 -0.944 2.445
O -0.047 0.997 -0.067
C 0.379 2.485 -1.824
C -0.477 -3.719 0.968
H 2.399 2.120 -0.657
H 0.347 0.183 2.378
H 0.165 3.305 -1.144
H 0.022 2.728 -2.821
C -0.640 -0.038 1.973
C -0.071 -2.661 0.557
C -0.560 -0.239 0.480
H 1.381 -1.149 0.479
C -0.294 1.220 -1.368
H -1.308 0.787 2.210
H 0.470 -1.388 -1.012
H -1.541 -0.420 0.047
S 2.174 2.256 -1.968
H -0.826 -4.658 1.322

SMILES: C#CC[C@@H](C)OC(=O)CS

16
C4H7NO4
H 1.942 0.895 -0.184
C -0.693 0.550 0.761
H 1.879 -1.822 -0.677
O 0.542 1.673 -1.972
O 2.365 -0.992 -0.799
H -2.464 -0.683 0.743
C -1.898 -0.073 1.443
H -0.117 1.174 1.450
H -0.980 1.217 -0.054
H -1.590 -0.715 2.265
O 0.146 -1.664 0.366
O 0.794 -0.305 -2.840
H -2.551 0.704 1.833
C 0.256 -0.471 0.212
N 0.895 0.502 -1.943
C 1.475 0.009 -0.605

SMILES: CCC(=O)[C@@H](O)[N+](=O)[O-]